**Calculated bond lengths and angles (gas phase, atoms numbered as in the SMILES, hydrogens last)**

Cc1cc(Cl)c(Br)c(Cl)c1F

{"bond": "C1-C2", "length_angstrom": 1.499}
{"bond": "C2:C3", "length_angstrom": 1.388}
{"bond": "C3:C4", "length_angstrom": 1.390}
{"bond": "C4-Cl5", "length_angstrom": 1.722}
{"bond": "C4:C6", "length_angstrom": 1.394}
{"bond": "C6-Br7", "length_angstrom": 1.870}
{"bond": "C6:C8", "length_angstrom": 1.399}
{"bond": "C8-Cl9", "length_angstrom": 1.712}
{"bond": "C8:C10", "length_angstrom": 1.388}
{"bond": "C10-F11", "length_angstrom": 1.336}
{"bond": "C10:C2", "length_angstrom": 1.388}
{"bond": "C1-H12", "length_angstrom": 1.089}
{"bond": "C1-H13", "length_angstrom": 1.087}
{"bond": "C1-H14", "length_angstrom": 1.089}
{"bond": "C3-H15", "length_angstrom": 1.080}

{"angle": "C1-C2-C3", "value_degrees": 122.6}
{"angle": "C1-C2-C10", "value_degrees": 120.2}
{"angle": "C3-C2-C10", "value_degrees": 117.2}
{"angle": "C2-C3-C4", "value_degrees": 121.3}
{"angle": "C3-C4-Cl5", "value_degrees": 118.3}
{"angle": "C3-C4-C6", "value_degrees": 120.7}
{"angle": "Cl5-C4-C6", "value_degrees": 121.1}
{"angle": "C4-C6-Br7", "value_degrees": 121.1}
{"angle": "C4-C6-C8", "value_degrees": 118.8}
{"angle": "Br7-C6-C8", "value_degrees": 120.2}
{"angle": "C6-C8-Cl9", "value_degrees": 122.1}
{"angle": "C6-C8-C10", "value_degrees": 119.2}
{"angle": "Cl9-C8-C10", "value_degrees": 118.7}
{"angle": "C8-C10-F11", "value_degrees": 118.8}

C[C@@H]1CN(C(N)=O)CCO1

{"bond": "C1-C2", "length_angstrom": 1.509}
{"bond": "C2-C3", "length_angstrom": 1.525}
{"bond": "C3-N4", "length_angstrom": 1.456}
{"bond": "N4-C5", "length_angstrom": 1.375}
{"bond": "C5-N6", "length_angstrom": 1.389}
{"bond": "C5=O7", "length_angstrom": 1.218}
{"bond": "N4-C8", "length_angstrom": 1.457}
{"bond": "C8-C9", "length_angstrom": 1.516}
{"bond": "C9-O10", "length_angstrom": 1.420}
{"bond": "O10-C2", "length_angstrom": 1.419}
{"bond": "C1-H11", "length_angstrom": 1.089}
{"bond": "C1-H12", "length_angstrom": 1.090}
{"bond": "C1-H13", "length_angstrom": 1.087}
{"bond": "C2-H14", "length_angstrom": 1.099}
{"bond": "C3-H15", "length_angstrom": 1.093}
{"bond": "C3-H16", "length_angstrom": 1.086}
{"bond": "N6-H17", "length_angstrom": 1.006}
{"bond": "N6-H18", "length_angstrom": 1.005}
{"bond": "C8-H19", "length_angstrom": 1.091}
{"bond": "C8-H20", "length_angstrom": 1.086}
{"bond": "C9-H21", "length_angstrom": 1.088}
{"bond": "C9-H22", "length_angstrom": 1.096}

{"angle": "C1-C2-C3", "value_degrees": 112.1}
{"angle": "C1-C2-O10", "value_degrees": 107.5}
{"angle": "C3-C2-O10", "value_degrees": 110.0}
{"angle": "C2-C3-N4", "value_degrees": 110.5}
{"angle": "C3-N4-C5", "value_degrees": 122.8}
{"angle": "C3-N4-C8", "value_degrees": 112.0}
{"angle": "C5-N4-C8", "value_degrees": 116.9}
{"angle": "N4-C5-N6", "value_degrees": 115.6}
{"angle": "N4-C5-O7", "value_degrees": 123.1}
{"angle": "N6-C5-O7", "value_degrees": 121.3}
{"angle": "N4-C8-C9", "value_degrees": 109.7}
{"angle": "C8-C9-O10", "value_degrees": 110.7}
{"angle": "C9-O10-C2", "value_degrees": 111.6}